# Vibrations, computed (isolated molecules, harmonic)

## CCO[C@H]1CCN(C(=O)OC)[C@@H]1N, C8H16N2O3

Vibrational wavenumbers, cm⁻¹: 31, 59, 77, 92, 112, 131, 154, 158, 184, 234, 251, 257, 298, 325, 349, 399, 436, 446, 546, 585, 693, 758, 786, 816, 822, 872, 898, 909, 940, 982, 995, 1018, 1059, 1106, 1125, 1151, 1161, 1166, 1189, 1190, 1196, 1218, 1225, 1237, 1254, 1309, 1324, 1329, 1354, 1371, 1393, 1406, 1411, 1444, 1454, 1487, 1493, 1495, 1496, 1509, 1514, 1532, 1535, 1666, 1777, 2995, 3030, 3047, 3050, 3059, 3065, 3065, 3111, 3117, 3131, 3136, 3140, 3147, 3172, 3497, 3583
Zero-point energy: 661 kJ/mol
Entropy at 298.15 K (vibrations below 60 cm^-1 counted as 60): 497.8 J/(mol K)
Rotational constants (GHz): 1.159, 0.484, 0.451

## CCO[C@H]1CCN[C@H](C#N)S1, C7H12N2OS

Vibrational wavenumbers, cm⁻¹: 44, 70, 98, 121, 152, 194, 250, 258, 278, 346, 352, 395, 469, 481, 494, 544, 600, 674, 721, 814, 826, 880, 897, 911, 962, 1020, 1050, 1080, 1116, 1136, 1162, 1166, 1191, 1222, 1240, 1275, 1308, 1312, 1341, 1370, 1390, 1399, 1408, 1441, 1471, 1494, 1497, 1509, 1510, 1534, 2298, 3006, 3020, 3048, 3052, 3057, 3062, 3075, 3099, 3116, 3133, 3137, 3514
Zero-point energy: 503 kJ/mol
Entropy at 298.15 K (vibrations below 60 cm^-1 counted as 60): 443.3 J/(mol K)
Rotational constants (GHz): 1.381, 0.669, 0.562

## CCO[C@H]1CCN[C@@H](C#N)S1, C7H12N2OS

Vibrational wavenumbers, cm⁻¹: 46, 65, 82, 113, 148, 198, 241, 260, 274, 315, 353, 371, 457, 477, 490, 540, 568, 666, 727, 814, 824, 880, 895, 920, 991, 1038, 1049, 1078, 1128, 1155, 1168, 1180, 1190, 1206, 1236, 1278, 1302, 1310, 1336, 1367, 1389, 1394, 1412, 1447, 1478, 1493, 1496, 1509, 1509, 1533, 2299, 2972, 3006, 3036, 3043, 3053, 3055, 3056, 3099, 3112, 3134, 3140, 3519
Zero-point energy: 502 kJ/mol
Entropy at 298.15 K (vibrations below 60 cm^-1 counted as 60): 448.4 J/(mol K)
Rotational constants (GHz): 1.826, 0.553, 0.442

## CCO[C@H]1CCN[C@@H](C)S1, C7H15NOS

Vibrational wavenumbers, cm⁻¹: 49, 68, 94, 138, 198, 230, 244, 264, 286, 313, 349, 396, 451, 461, 501, 575, 642, 706, 785, 823, 872, 895, 927, 939, 1024, 1050, 1065, 1084, 1116, 1137, 1160, 1174, 1190, 1204, 1214, 1256, 1298, 1305, 1309, 1339, 1369, 1388, 1394, 1409, 1414, 1445, 1477, 1491, 1493, 1497, 1500, 1509, 1513, 1534, 2970, 2999, 3030, 3037, 3043, 3047, 3051, 3052, 3091, 3100, 3122, 3132, 3138, 3138, 3505
Zero-point energy: 580 kJ/mol
Entropy at 298.15 K (vibrations below 60 cm^-1 counted as 60): 436.5 J/(mol K)
Rotational constants (GHz): 2.228, 0.662, 0.537

## CCO[C@H]1CCN[C@H](/C=N/O)C1, C8H16N2O2

Vibrational wavenumbers, cm⁻¹: 28, 44, 73, 88, 139, 182, 202, 252, 258, 299, 314, 354, 405, 419, 447, 466, 514, 529, 597, 710, 819, 822, 836, 864, 895, 922, 938, 964, 982, 1010, 1036, 1091, 1105, 1118, 1138, 1156, 1166, 1182, 1191, 1200, 1256, 1270, 1283, 1302, 1310, 1356, 1368, 1371, 1380, 1393, 1406, 1420, 1444, 1449, 1469, 1484, 1492, 1495, 1509, 1512, 1534, 1704, 2987, 2989, 2992, 2998, 3027, 3044, 3049, 3053, 3088, 3097, 3107, 3121, 3129, 3135, 3518, 3844
Zero-point energy: 647 kJ/mol
Entropy at 298.15 K (vibrations below 60 cm^-1 counted as 60): 467.5 J/(mol K)
Rotational constants (GHz): 1.241, 0.531, 0.418

## CCO[C@H]1CCN[C@@H](/C=N\O)C1, C8H16N2O2

Vibrational wavenumbers, cm⁻¹: 46, 48, 74, 110, 121, 166, 214, 244, 256, 305, 330, 370, 406, 416, 468, 479, 511, 575, 607, 699, 823, 824, 844, 882, 897, 904, 918, 944, 987, 1004, 1051, 1082, 1133, 1137, 1142, 1157, 1169, 1176, 1189, 1205, 1267, 1278, 1296, 1306, 1313, 1340, 1349, 1353, 1388, 1398, 1403, 1411, 1412, 1444, 1479, 1491, 1492, 1497, 1509, 1512, 1534, 1713, 2943, 2952, 2971, 2988, 3031, 3048, 3049, 3054, 3092, 3108, 3113, 3129, 3135, 3176, 3518, 3846
Zero-point energy: 648 kJ/mol
Entropy at 298.15 K (vibrations below 60 cm^-1 counted as 60): 465.6 J/(mol K)
Rotational constants (GHz): 1.239, 0.551, 0.407